Isomers (calculated, gas phase, 298.15 K)

C12H14N4 (±0.3 kcal/mol)

| isomer | ΔH relative to the lowest isomer listed (kcal/mol) |
| --- | --- |
| CC(C)n1ccc(/C=N\c2cnccn2)c1 | 4.0 |
| CC(C)n1ccc(/C=N/c2cnccn2)c1 | 0.0 |

C16H21N3O3Si (±0.3 kcal/mol)

| isomer | ΔH relative to the lowest isomer listed (kcal/mol) |
| --- | --- |
| C#C/C(=N/[C@H]1CCNO1)c1cc([Si](C)(C)C)c([N+](=O)[O-])cc1C | 4.7 |
| C#C/C(=N\[C@H]1CCNO1)c1cc([Si](C)(C)C)c([N+](=O)[O-])cc1C | 0.0 |

C11H23NS (±0.6 kcal/mol)

| isomer | ΔH relative to the lowest isomer listed (kcal/mol) |
| --- | --- |
| CS[C@]1(C(C)(C)C)CCCNCC1 | 15.5 |
| CC(C)(C)CN[C@@H]1CC[C@H](S)CC1 | 0.0 |

C16H18N4O3S (±1 kcal/mol)

| isomer | ΔH relative to the lowest isomer listed (kcal/mol) |
| --- | --- |
| CN(c1ccc2c(c1)CCO2)[C@]1(OC(=O)c2cnns2)CCNC1 | 8.7 |
| O=C(c1nccc2c1CCO2)[C@H](N[C@H]1CCOCS1)n1ccnc1 | 0.0 |

C9H15NO2S (±0.2 kcal/mol)

| isomer | ΔH relative to the lowest isomer listed (kcal/mol) |
| --- | --- |
| C=C[C@H](S/C=C\N(C)C)C(=O)OC | 4.1 |
| C=C[C@H](S/C=C/N(C)C)C(=O)OC | 0.0 |

C7H16OS (±0.4 kcal/mol)

| isomer | ΔH relative to the lowest isomer listed (kcal/mol) |
| --- | --- |
| CSCCCCCCO | 8.7 |
| CC(C)(C)C[C@H](O)CS | 0.0 |
| CSCOCC(C)(C)C | 10.6 |
| C[S@](=O)CCC(C)(C)C | 14.7 |
| CSC[C@H](O)CC(C)C | 2.3 |
| CC(C)(C)CSCCO | 3.7 |
| COCSCC(C)(C)C | 13.6 |
| CC(C)CSCCCO | 5.9 |

C12H14O2 (±0.6 kcal/mol)

| isomer | ΔH relative to the lowest isomer listed (kcal/mol) |
| --- | --- |
| COc1ccc(/C(=C/O)C2CC2)cc1 | 41.2 |
| O=C(O)[C@H]1CC[C@@H]1Cc1ccccc1 | 0.0 |
| OCC[C@H]1C=C(Oc2ccccc2)C1 | 44.9 |
| CO/C(=C/Oc1ccccc1)C1CC1 | 53.2 |
| CO/C=C(/Oc1ccccc1)C1CC1 | 55.0 |
| OCCC1=C[C@H](Oc2ccccc2)C1 | 44.3 |
| COc1ccc([C@H]2C=C2CCO)cc1 | 66.6 |
| CC(=O)C[C@H]1CCC=C1c1ccco1 | 19.9 |
| CO[C@H]1CCC=C1Oc1ccccc1 | 31.9 |
| COC(=O)[C@H]1CC[C@@H]1c1ccccc1 | 10.8 |
| CC(=O)O[C@H]1CC[C@@H]1c1ccccc1 | 6.1 |
| O=C(O)C[C@H]1CC[C@@H]1c1ccccc1 | 0.0 |

C11H23N3O3SSi (±0.3 kcal/mol)

| isomer | ΔH relative to the lowest isomer listed (kcal/mol) |
| --- | --- |
| CC(=O)N[C@H]1S[C@H]([Si](C)(C)C)[C@H](NO)C[C@@H]1C(N)=O | 0.6 |
| CC(=O)N[C@H]1S[C@@H]([Si](C)(C)C)[C@H](NO)C[C@H]1C(N)=O | 0.2 |
| CC(=O)N[C@H]1S[C@H]([Si](C)(C)C)[C@H](NO)C[C@H]1C(N)=O | 1.4 |
| CC(=O)N[C@H]1S[C@H]([Si](C)(C)C)[C@@H](NO)C[C@@H]1C(N)=O | 0.0 |